Conformers (calculated, gas phase, atoms numbered as in the SMILES, hydrogens last, ±0.4 kJ/mol)

**N#CC[C@@H](CN)Cc1ccccc1**

| conformer | shape | ΔE (kJ/mol) |
| --- | --- | --- |
| 1 | C2-C3-C4-C5 -67°; C3-C4-C5-N6 -61°; C4-C5-N6-H19 165°; C3-C4-C7-C8 57°; C4-C7-C8-C9 75° | 0.00 |
| 2 | C2-C3-C4-C5 175°; C3-C4-C5-N6 -62°; C4-C5-N6-H19 170°; C3-C4-C7-C8 -58°; C4-C7-C8-C9 93° | 3.31 |
| 3 | C2-C3-C4-C5 -63°; C3-C4-C5-N6 -170°; C4-C5-N6-H19 76°; C3-C4-C7-C8 60°; C4-C7-C8-C9 76° | 4.48 |
| 4 | C2-C3-C4-C5 171°; C3-C4-C5-N6 -62°; C4-C5-N6-H19 171°; C3-C4-C7-C8 172°; C4-C7-C8-C9 107° | 5.00 |
| 5 | C2-C3-C4-C5 64°; C3-C4-C5-N6 -170°; C4-C5-N6-H19 75°; C3-C4-C7-C8 66°; C4-C7-C8-C9 73° | 6.96 |

**CP(C)CNc1c(C(=O)O)ccc(O)c1Cl**

| conformer | shape | ΔE (kJ/mol) |
| --- | --- | --- |
| 1 | C1-P2-C4-N5 -55°; P2-C4-N5-C6 166°; C4-N5-C6-C7 118°; C6-C7-C8-O9 6°; C7-C8-O10-H26 -179°; hydrogen bond N5-H···O9 1.87 Å | 0.00 |
| 2 | C1-P2-C4-N5 180°; P2-C4-N5-C6 74°; C4-N5-C6-C7 -120°; C6-C7-C8-O9 -9°; C7-C8-O10-H26 179°; hydrogen bond N5-H···O9 1.89 Å | 0.93 |
| 3 | C1-P2-C4-N5 75°; P2-C4-N5-C6 -133°; C4-N5-C6-C7 135°; C6-C7-C8-O9 3°; C7-C8-O10-H26 -179°; hydrogen bond N5-H···O9 1.86 Å | 1.50 |
| 4 | C1-P2-C4-N5 -179°; P2-C4-N5-C6 170°; C4-N5-C6-C7 118°; C6-C7-C8-O9 6°; C7-C8-O10-H26 -179°; hydrogen bond N5-H···O9 1.89 Å | 3.72 |

**O=S(=O)(c1nnns1)[C@@H]1CC[C@@H]2SCNC[C@@H]2C1**

| conformer | shape | ΔE (kJ/mol) |
| --- | --- | --- |
| 1 | O1-S2-C4-N5 179°; O1-S2-C9-C10 -53° | 0.00 |
| 2 | O1-S2-C4-N5 74°; O1-S2-C9-C10 -177° | 0.44 |
| 3 | O1-S2-C4-N5 156°; O1-S2-C9-C10 77° | 0.62 |
| 4 | O1-S2-C4-N5 -153°; O1-S2-C9-C10 53° | 6.76 |

**O=S(=O)(c1nnns1)[C@@H]1CC[C@@H]2SCNC[C@H]2C1**

| conformer | shape | ΔE (kJ/mol) |
| --- | --- | --- |
| 1 | O1-S2-C4-N5 -159°; O1-S2-C9-C10 44°; S2 on C9 axial; S13 on C12 equatorial; C16 on C17 equatorial; C11 on C12 equatorial; C18 on C17 equatorial | 0.00 |
| 2 | O1-S2-C4-N5 172°; O1-S2-C9-C10 -169°; S2 on C9 axial; S13 on C12 equatorial; C16 on C17 equatorial; C11 on C12 equatorial; C18 on C17 equatorial | 10.67 |
| 3 | O1-S2-C4-N5 -79°; O1-S2-C9-C10 -65° | 18.05 |
| 4 | O1-S2-C4-N5 -59°; O1-S2-C9-C10 168° | 20.60 |
| 5 | O1-S2-C4-N5 -170°; O1-S2-C9-C10 180° | 22.36 |